## Enthalpies of isomers (computed, gas phase, 298.15 K)

### C8H17N3O2 (±0.01 eV)

isomer: relative enthalpy (eV)
C[C@@H]1C[C@@H](N)C[C@H](NO)[C@H]1/C=N\O: 0.000
C[C@@H]1C[C@@H](N)C[C@@H](NO)[C@H]1/C=N\O: 0.010
C[C@@H]1C[C@@H](N)C[C@H](NO)[C@@H]1/C=N/O: 0.064
C[C@@H]1C[C@@H](N)C[C@H](NO)[C@@H]1/C=N\O: 0.091

### C4H5NS (±0.007 eV)

C/C(C#N)=C/S: 0.000
C/C(C#N)=C\S: 0.050

### C11H11NO2 (±0.03 eV)

Cc1ccc(CC(=O)/N=C/C=O)cc1: 0.000
Nc1ccc(C=C=CCC(=O)O)cc1: 0.083
C#CCC(=O)OCc1ccc(N)cc1: 0.769
Nc1ccc(CC(=C=O)[C@@H]2CO2)cc1: 1.351
C=CC/C=C/c1cccc([N+](=O)[O-])c1: 2.982

### C7H11ClO2 (±0.02 eV)

C=C[C@@H](CCCl)CC(=O)O: 0.000
O=C(CCCl)OCC1CC1: 0.682
C#CC[C@@H](O)[C@H](O)CCCl: 1.806
C=C[C@@H](OC)OC/C=C/Cl: 2.212
CC#CCC(Cl)(OC)OC: 2.286

### C9H7F3N2O2S (±0.03 eV)

CS(=O)(=O)c1nc2ccc(C(F)(F)F)cc2[nH]1: 0.000
CS(=O)(=O)c1ccc2nc(C(F)(F)F)[nH]c2c1: 0.002
N#Cc1cccc(S(=O)(=O)NCC(F)(F)F)c1: 0.507
N#CCNS(=O)(=O)c1cccc(C(F)(F)F)c1: 0.693

### C7H11ClOS (±0.009 eV)

C=C[C@@H](CCl)O/C=C\SC: 0.000
C=C[C@@H](CCl)O/C=C/SC: 0.014